## Conformers (computed, gas phase, atoms numbered as in the SMILES, hydrogens last, ±0.4 kJ/mol)

### OB(OC(F)F)[C@@H]1C[C@H](Cl)C1

{"conformer": "1", "shape": "H12-O1-B2-O3 179°; O1-B2-O3-C4 1°; B2-O3-C4-F5 -149°; O1-B2-C7-C8 51°", "relative_energy_kj_per_mol": 0.0}
{"conformer": "2", "shape": "H12-O1-B2-O3 180°; O1-B2-O3-C4 1°; B2-O3-C4-F5 90°; O1-B2-C7-C8 -133°", "relative_energy_kj_per_mol": 1.4}
{"conformer": "3", "shape": "H12-O1-B2-O3 179°; O1-B2-O3-C4 2°; B2-O3-C4-F5 -136°; O1-B2-C7-C8 -108°", "relative_energy_kj_per_mol": 1.7}
{"conformer": "4", "shape": "H12-O1-B2-O3 -1°; O1-B2-O3-C4 -2°; B2-O3-C4-F5 -59°; O1-B2-C7-C8 -131°", "relative_energy_kj_per_mol": 2.3}
{"conformer": "5", "shape": "H12-O1-B2-O3 1°; O1-B2-O3-C4 4°; B2-O3-C4-F5 -56°; O1-B2-C7-C8 -115°", "relative_energy_kj_per_mol": 2.4}

### OB(OC(F)F)[C@@H]1C[C@@H](Cl)C1

{"conformer": "1", "shape": "H12-O1-B2-O3 -180°; O1-B2-O3-C4 -1°; B2-O3-C4-F5 -130°; O1-B2-C7-C8 -152°", "relative_energy_kj_per_mol": 0.0}
{"conformer": "2", "shape": "H12-O1-B2-O3 1°; O1-B2-O3-C4 -1°; B2-O3-C4-F5 -58°; O1-B2-C7-C8 -143°", "relative_energy_kj_per_mol": 2.8}
{"conformer": "3", "shape": "H12-O1-B2-O3 -178°; O1-B2-O3-C4 176°; B2-O3-C4-F5 56°; O1-B2-C7-C8 91°", "relative_energy_kj_per_mol": 8.8}

### COC/C(C)=C/[SiH3]

{"conformer": "1", "shape": "C1-O2-C3-C4 68°; O2-C3-C4-C5 53°", "relative_energy_kj_per_mol": 0.0}
{"conformer": "2", "shape": "C1-O2-C3-C4 -180°; O2-C3-C4-C5 180°", "relative_energy_kj_per_mol": 0.9}
{"conformer": "3", "shape": "C1-O2-C3-C4 177°; O2-C3-C4-C5 -53°", "relative_energy_kj_per_mol": 2.0}

### CC[C@H]1CCC[C@H]1SC

{"conformer": "1", "shape": "C1-C2-C3-C4 -179°; C6-C7-S8-C9 -74°", "relative_energy_kj_per_mol": 0.0}
{"conformer": "2", "shape": "C1-C2-C3-C4 65°; C6-C7-S8-C9 -71°", "relative_energy_kj_per_mol": 2.1}
{"conformer": "3", "shape": "C1-C2-C3-C4 170°; C6-C7-S8-C9 -157°", "relative_energy_kj_per_mol": 4.6}
{"conformer": "4", "shape": "C1-C2-C3-C4 67°; C6-C7-S8-C9 -68°", "relative_energy_kj_per_mol": 5.9}
{"conformer": "5", "shape": "C1-C2-C3-C4 154°; C6-C7-S8-C9 -169°", "relative_energy_kj_per_mol": 8.4}

### CC[C@H]1CCC[C@@H]1SC

{"conformer": "1", "shape": "C1-C2-C3-C4 174°; C6-C7-S8-C9 71°", "relative_energy_kj_per_mol": 0.0}
{"conformer": "2", "shape": "C1-C2-C3-C4 62°; C6-C7-S8-C9 65°", "relative_energy_kj_per_mol": 1.5}
{"conformer": "3", "shape": "C1-C2-C3-C4 63°; C6-C7-S8-C9 -58°", "relative_energy_kj_per_mol": 2.3}
{"conformer": "4", "shape": "C1-C2-C3-C4 170°; C6-C7-S8-C9 176°", "relative_energy_kj_per_mol": 3.5}
{"conformer": "5", "shape": "C1-C2-C3-C4 -62°; C6-C7-S8-C9 152°", "relative_energy_kj_per_mol": 8.1}

### CS/C=C\OCN

{"conformer": "1", "shape": "C1-S2-C3-C4 167°; C3-C4-O5-C6 -149°; C4-O5-C6-N7 74°; O5-C6-N7-H15 57°", "relative_energy_kj_per_mol": 0.0}
{"conformer": "2", "shape": "C1-S2-C3-C4 -166°; C3-C4-O5-C6 155°; C4-O5-C6-N7 -74°; O5-C6-N7-H15 64°", "relative_energy_kj_per_mol": 0.0}
{"conformer": "3", "shape": "C1-S2-C3-C4 -52°; C3-C4-O5-C6 -159°; C4-O5-C6-N7 74°; O5-C6-N7-H15 -64°", "relative_energy_kj_per_mol": 1.5}
{"conformer": "4", "shape": "C1-S2-C3-C4 -173°; C3-C4-O5-C6 163°; C4-O5-C6-N7 173°; O5-C6-N7-H15 -59°", "relative_energy_kj_per_mol": 2.3}